Conformers (calculated, isolated molecules, atoms numbered as in the SMILES, hydrogens last, from a machine-learned potential, ±0.4 kJ/mol)

C=C[C@H](N/C=C\S(C)(=O)=O)S(C)(=O)=O

conformer: shape | ΔE (kJ/mol)
1: C1-C2-C3-N4 -6°; C2-C3-N4-C5 157°; C3-N4-C5-C6 147°; C5-C6-S7-C8 -100°; C2-C3-S11-C12 61°; hydrogen bond N4-H···O10 1.90 Å | 0.00
2: C1-C2-C3-N4 -6°; C2-C3-N4-C5 159°; C3-N4-C5-C6 153°; C5-C6-S7-C8 -110°; C2-C3-S11-C12 64°; hydrogen bond N4-H···O9 1.90 Å | 0.42
3: C1-C2-C3-N4 -135°; C2-C3-N4-C5 -58°; C3-N4-C5-C6 -161°; C5-C6-S7-C8 -97°; C2-C3-S11-C12 174°; hydrogen bond N4-H···O9 1.93 Å | 12.01
4: C1-C2-C3-N4 -122°; C2-C3-N4-C5 -55°; C3-N4-C5-C6 -151°; C5-C6-S7-C8 89°; C2-C3-S11-C12 -67°; hydrogen bond N4-H···O10 1.94 Å | 13.12

C=C[C@H](N/C=C\S(C)(=O)=O)[N+](=O)[O-]

1: C1-C2-C3-N4 -138°; C2-C3-N4-C5 172°; C3-N4-C5-C6 152°; C5-C6-S7-C8 -93°; C2-C3-N11-O12 -82°; hydrogen bond N4-H···O9 1.94 Å | 0.00
2: C1-C2-C3-N4 -11°; C2-C3-N4-C5 166°; C3-N4-C5-C6 168°; C5-C6-S7-C8 107°; C2-C3-N11-O12 112°; hydrogen bond N4-H···O10 1.94 Å | 2.42
3: C1-C2-C3-N4 -23°; C2-C3-N4-C5 -56°; C3-N4-C5-C6 -163°; C5-C6-S7-C8 108°; C2-C3-N11-O12 -65°; hydrogen bond N4-H···O10 1.91 Å | 2.52
4: C1-C2-C3-N4 -135°; C2-C3-N4-C5 170°; C3-N4-C5-C6 167°; C5-C6-S7-C8 106°; C2-C3-N11-O12 87°; hydrogen bond N4-H···O9 1.95 Å | 5.95
5: C1-C2-C3-N4 -19°; C2-C3-N4-C5 -57°; C3-N4-C5-C6 -169°; C5-C6-S7-C8 -107°; C2-C3-N11-O12 107°; hydrogen bond N4-H···O10 1.92 Å | 6.23

C=C[C@H](N/C=C/S(C)(=O)=O)c1ccccc1

1: C1-C2-C3-N4 5°; C2-C3-N4-C5 79°; C3-N4-C5-C6 -11°; C5-C6-S7-C8 -110°; C2-C3-C11-C12 -128° | 0.00
2: C1-C2-C3-N4 -128°; C2-C3-N4-C5 77°; C3-N4-C5-C6 -10°; C5-C6-S7-C8 108°; C2-C3-C11-C12 -115° | 2.62
3: C1-C2-C3-N4 -16°; C2-C3-N4-C5 170°; C3-N4-C5-C6 -5°; C5-C6-S7-C8 -109°; C2-C3-C11-C12 -99° | 3.36
4: C1-C2-C3-N4 -124°; C2-C3-N4-C5 75°; C3-N4-C5-C6 -1°; C5-C6-S7-C8 109°; C2-C3-C11-C12 -5° | 3.79
5: C1-C2-C3-N4 -129°; C2-C3-N4-C5 74°; C3-N4-C5-C6 -9°; C5-C6-S7-C8 -111°; C2-C3-C11-C12 65° | 4.39

C=C[C@H](N/C=C\S(C)(=O)=O)c1ccccc1

1: C1-C2-C3-N4 4°; C2-C3-N4-C5 78°; C3-N4-C5-C6 -163°; C5-C6-S7-C8 -94°; C2-C3-C11-C12 -132°; hydrogen bond N4-H···O10 2.00 Å | 0.00
2: C1-C2-C3-N4 4°; C2-C3-N4-C5 78°; C3-N4-C5-C6 -163°; C5-C6-S7-C8 -96°; C2-C3-C11-C12 35°; hydrogen bond N4-H···O10 2.00 Å | 0.33
3: C1-C2-C3-N4 9°; C2-C3-N4-C5 -169°; C3-N4-C5-C6 -164°; C5-C6-S7-C8 -100°; C2-C3-C11-C12 63°; hydrogen bond N4-H···O10 1.96 Å | 2.36
4: C1-C2-C3-N4 3°; C2-C3-N4-C5 81°; C3-N4-C5-C6 -167°; C5-C6-S7-C8 110°; C2-C3-C11-C12 -135°; hydrogen bond N4-H···O9 1.96 Å | 3.61

C=C[C@H](N/C=C/[S@](C)=O)C(C)(C)C

1: C1-C2-C3-N4 -119°; C2-C3-N4-C5 71°; C3-N4-C5-C6 13°; C5-C6-S7-C8 117°; C2-C3-C10-C11 -55° | 0.00
2: C1-C2-C3-N4 -121°; C2-C3-N4-C5 72°; C3-N4-C5-C6 10°; C5-C6-S7-C8 -129°; C2-C3-C10-C11 64° | 1.25
3: C1-C2-C3-N4 -6°; C2-C3-N4-C5 108°; C3-N4-C5-C6 13°; C5-C6-S7-C8 116°; C2-C3-C10-C11 -55° | 3.23
4: C1-C2-C3-N4 -117°; C2-C3-N4-C5 -54°; C3-N4-C5-C6 -159°; C5-C6-S7-C8 111°; C2-C3-C10-C11 179° | 11.33
5: C1-C2-C3-N4 -104°; C2-C3-N4-C5 -38°; C3-N4-C5-C6 -163°; C5-C6-S7-C8 -137°; C2-C3-C10-C11 -57° | 13.13

C=C[C@H](N/C=C/[S@@](C)=O)C(C)(C)C

1: C1-C2-C3-N4 9°; C2-C3-N4-C5 75°; C3-N4-C5-C6 6°; C5-C6-S7-C8 -113°; C2-C3-C10-C11 -169° | 0.00
2: C1-C2-C3-N4 -123°; C2-C3-N4-C5 71°; C3-N4-C5-C6 9°; C5-C6-S7-C8 -115°; C2-C3-C10-C11 -59° | 0.81
3: C1-C2-C3-N4 -120°; C2-C3-N4-C5 72°; C3-N4-C5-C6 11°; C5-C6-S7-C8 -115°; C2-C3-C10-C11 66° | 0.84
4: C1-C2-C3-N4 -122°; C2-C3-N4-C5 125°; C3-N4-C5-C6 16°; C5-C6-S7-C8 -114°; C2-C3-C10-C11 -179° | 2.95
5: C1-C2-C3-N4 1°; C2-C3-N4-C5 82°; C3-N4-C5-C6 -157°; C5-C6-S7-C8 -116°; C2-C3-C10-C11 -52° | 4.09